# Isomers (computed, gas phase, 298.15 K)

## C3H5BN2O4 (±0.02 eV)

isomer: enthalpy above the lowest of these (eV)
- N#CCN(B(O)O)C(=O)O: 0.000
- O=C1NC(=O)[C@@H](B(O)O)N1: 0.066
- OCc1nnoc1B(O)O: 3.192

## C11H18 (±0.02 eV)

- C=C[C@@]12CCCC[C@@H]1CCC2: 0.000
- C1CC[C@@H]2[C@@H](C1)C[C@@H]1CC[C@@H]12: 0.085
- C1C[C@@H]2CCC[C@H]2[C@@H]2C[C@@H]2C1: 0.326
- CC(C)C1=CCC[C@@H]1C1CC1: 0.848
- C=C[C@@H]1CCC[C@H](C2CC2)C1: 0.852
- C=C[C@@H]1C[C@H]2CCCCC[C@H]21: 0.872
- C=C(C)/C(=C/C(C)C)C1CC1: 1.426
- C=CC[C@@H]1C=C(C(C)(C)C)C1: 1.475
- C=CC[C@@H]1C[C@H]1/C=C/C(C)C: 1.559
- CC(C)/C(=C/C1CC1)C1CC1: 1.895
- CC(C)C=C=CCC1CCC1: 1.982
- C1CC([C@@H]2C[C@H]2C2CCC2)C1: 2.092

## C10H13N3O2S2 (±0.012 eV)

- O=C(O[C@@]12CCSC[C@H]1CCS2)n1cnnc1: 0.000
- O=C(O[C@@]12CCSC[C@@H]1CCS2)n1cnnc1: 0.006

## C9H14OS (±0.009 eV)

- C1C[C@@H]2S[C@@H]3CC[C@@H]3[C@@H]2CO1: 0.000
- C1C[C@@H]2S[C@H]3CC[C@@H]3[C@H]2CO1: 0.798
- C1C[C@@H]2S[C@H]3CC[C@@H]3[C@@H]2CO1: 0.850
- C1C[C@@H]2S[C@@H]3CC[C@H]3[C@H]2CO1: 1.112

## C7H13NO3 (±0.02 eV)

- CC[C@@H]1CN(C(=O)O)CCO1: 0.000
- COC(=O)N1CCO[C@@H](C)C1: 0.463
- COC(=O)[C@@H]1CCN(CO)C1: 0.832
- CC(=O)[C@@H]1CN(CO)CCO1: 1.342
- CC(=O)ON1CCO[C@@H](C)C1: 1.987

## C9H10O (±0.02 eV)

- C1=C[C@@H](c2ccco2)CC1: 0.000
- O=CC1=C[C@@H]2C=CC[C@H]1C2: 0.046
- C=C(c1ccco1)C1CC1: 0.807
- C#C/C(=C/C(C)=O)C1CC1: 1.895